## Calculated conformers (gas phase, atoms numbered as in the SMILES, hydrogens last, machine-learned potential, ±0.004 eV)

### CS/C(=N/O)c1cc2cnc(C(F)(F)F)nc2cc1C

conformer	shape	relative energy (eV)
1	C1-S2-C3-N4 -1°; C3-N4-O5-H24 -178°; S2-C3-C6-C7 -72°; N10-C11-C12-F13 180°	0.000
2	C1-S2-C3-N4 0°; C3-N4-O5-H24 -178°; S2-C3-C6-C7 -73°; N10-C11-C12-F13 2°	0.026

### CS/C(=N\O)c1cc2cnc(C(F)(F)F)nc2cc1C

conformer	shape	relative energy (eV)
1	C1-S2-C3-N4 41°; C3-N4-O5-H24 179°; S2-C3-C6-C7 -106°; N10-C11-C12-F13 58°	0.000
2	C1-S2-C3-N4 -35°; C3-N4-O5-H24 -179°; S2-C3-C6-C7 -51°; N10-C11-C12-F13 -60°	0.002
3	C1-S2-C3-N4 42°; C3-N4-O5-H24 179°; S2-C3-C6-C7 -106°; N10-C11-C12-F13 1°	0.026
4	C1-S2-C3-N4 -45°; C3-N4-O5-H24 -177°; S2-C3-C6-C7 -123°; N10-C11-C12-F13 -59°	0.049

### N#CCCc1cccc(C#N)c1

conformer	shape	relative energy (eV)
1	C2-C3-C4-C5 -64°; C3-C4-C5-C6 89°	0.000
2	C2-C3-C4-C5 -179°; C3-C4-C5-C6 88°	0.024
3	C2-C3-C4-C5 -64°; C3-C4-C5-C6 -85°	0.025

### CC(=O)OB(O)[C@@H]1CC[C@](C)(C(=O)O)CC1

conformer	shape	relative energy (eV)
1	C1-C2-O4-B5 -179°; C2-O4-B5-O6 0°; O4-B5-O6-H20 -1°; O4-B5-C7-C8 83°; C9-C10-C12-O13 -140°; B5 on C7 equatorial; C11 on C10 equatorial; C12 on C10 axial; hydrogen bond O6-H···O3 1.87 Å	0.000
2	C1-C2-O4-B5 179°; C2-O4-B5-O6 -1°; O4-B5-O6-H20 1°; O4-B5-C7-C8 -107°; C9-C10-C12-O13 -143°; B5 on C7 equatorial; C11 on C10 equatorial; C12 on C10 axial; hydrogen bond O6-H···O3 1.86 Å	0.025
3	C1-C2-O4-B5 156°; C2-O4-B5-O6 159°; O4-B5-O6-H20 -4°; O4-B5-C7-C8 -51°; C9-C10-C12-O13 -145°; B5 on C7 equatorial; C11 on C10 equatorial; C12 on C10 axial	0.174
4	C1-C2-O4-B5 -180°; C2-O4-B5-O6 0°; O4-B5-O6-H20 0°; O4-B5-C7-C8 -50°; C9-C10-C12-O13 -100°; hydrogen bond O6-H···O3 1.86 Å	0.240
5	C1-C2-O4-B5 162°; C2-O4-B5-O6 171°; O4-B5-O6-H20 -3°; O4-B5-C7-C8 -145°; C9-C10-C12-O13 -144°; B5 on C7 equatorial; C11 on C10 equatorial; C12 on C10 axial	0.382